Electron affinities of radicals (computed, isolated molecules, 298.15 K, ±0.5 kcal/mol)

radical: anion; electron affinity (kcal/mol)
- C[C](C#N)CCc1ccccc1: C[C-](C#N)CCc1ccccc1; 30.6
- C[C](C#N)C[N+](=O)[O-]: C[C-](C#N)C[N+](=O)[O-]; 51.7